## Bond dissociation enthalpies of NC12CCCC1OCC2 (computed, isolated molecules, 298.15 K, machine-learned potential, ±2 kJ/mol)

bond: radicals formed | bond dissociation enthalpy (kJ/mol)
- N-H: [NH]C12CCCC1OCC2 + [H] | 417
- C-H: NC12CC[CH]C1OCC2 + [H] | 417
- C-H: NC12C[CH]CC1OCC2 + [H] | 416
- C-H: NC12[CH]COC1CCC2 + [H] | 414
- C-H: NC12[CH]CCC1OCC2 + [H] | 413
- C-H: NC12CCC[C]1OCC2 + [H] | 402
- C-H: NC12C[CH]OC1CCC2 + [H] | 396
- C-N: [NH2] + C1C[C]2CCOC2C1 | 371